Calculated conformers (gas phase, atoms numbered as in the SMILES, hydrogens last, machine-learned potential, ±0.004 eV)

**CC(C)CC(=O)/C=C(\O)CF**

conformer: shape | relative energy (eV)
- 1: C1-C2-C4-C5 69°; C2-C4-C5-O6 11°; C4-C5-C7-C8 -178°; C7-C8-O9-H22 0°; C7-C8-C10-F11 -1°; hydrogen bond O9-H···O6 1.65 Å | 0.000
- 2: C1-C2-C4-C5 -58°; C2-C4-C5-O6 112°; C4-C5-C7-C8 178°; C7-C8-O9-H22 0°; C7-C8-C10-F11 0°; hydrogen bond O9-H···O6 1.64 Å | 0.002
- 3: C1-C2-C4-C5 -64°; C2-C4-C5-O6 -41°; C4-C5-C7-C8 179°; C7-C8-O9-H22 0°; C7-C8-C10-F11 0°; hydrogen bond O9-H···O6 1.63 Å | 0.004
- 4: C1-C2-C4-C5 64°; C2-C4-C5-O6 55°; C4-C5-C7-C8 -179°; C7-C8-O9-H22 0°; C7-C8-C10-F11 1°; hydrogen bond O9-H···O6 1.62 Å | 0.006

**C=C(C)CC=N**

- 1: C1-C2-C4-C5 -108°; C2-C4-C5-N6 -113° | 0.000
- 2: C1-C2-C4-C5 103°; C2-C4-C5-N6 -16° | 0.014
- 3: C1-C2-C4-C5 -14°; C2-C4-C5-N6 119° | 0.028
- 4: C1-C2-C4-C5 111°; C2-C4-C5-N6 115° | 0.034
- 5: C1-C2-C4-C5 105°; C2-C4-C5-N6 -123° | 0.049

15
C=C(C)CC=N conformer 1, 0.000 eV
C 0.656 -1.866 -0.390
C 0.127 -0.645 -0.485
C -1.261 -0.403 -0.995
C 0.893 0.582 -0.056
C 0.327 1.142 1.215
N -0.263 2.269 1.240
H 0.095 -2.744 -0.680
H 1.664 -2.016 -0.028
H -1.856 0.144 -0.262
H -1.231 0.214 -1.895
H -1.765 -1.338 -1.229
H 0.835 1.358 -0.820
H 1.940 0.319 0.105
H 0.433 0.508 2.099
H -0.594 2.475 2.180

15
C=C(C)CC=N conformer 2, 0.014 eV
C -0.477 1.755 -0.010
C -0.040 0.548 -0.374
C -0.660 -0.228 -1.498
C 1.093 -0.125 0.347
C 0.645 -1.211 1.300
N -0.526 -1.402 1.754
H -1.303 2.230 -0.522
H -0.014 2.298 0.803
H -1.019 -1.198 -1.149
H 0.078 -0.423 -2.277
H -1.495 0.312 -1.940
H 1.670 0.604 0.922
H 1.786 -0.571 -0.371
H 1.428 -1.886 1.643
H -1.166 -0.703 1.373

15
C=C(C)CC=N conformer 3, 0.028 eV
C -1.134 0.866 0.703
C 0.066 0.286 0.642
C 1.037 0.341 1.782
C 0.559 -0.447 -0.580
C -0.502 -0.759 -1.583
N -0.444 -0.300 -2.768
H -1.447 1.397 1.592
H -1.824 0.843 -0.128
H 1.264 -0.663 2.144
H 1.982 0.783 1.459
H 0.647 0.928 2.610
H 1.016 -1.388 -0.254
H 1.342 0.133 -1.072
H -1.318 -1.399 -1.236
H -1.243 -0.621 -3.312

15
C=C(C)CC=N conformer 4, 0.034 eV
C 1.701 1.084 -0.075
C 0.753 0.147 -0.117
C 0.587 -0.784 -1.280
C -0.236 -0.023 1.008
C -1.618 0.394 0.580
N -2.650 -0.341 0.476
H 2.399 1.213 -0.891
H 1.805 1.740 0.779
H -0.421 -0.714 -1.693
H 0.729 -1.819 -0.963
H 1.301 -0.563 -2.070
H 0.070 0.590 1.857
H -0.266 -1.067 1.332
H -1.727 1.445 0.312
H -2.427 -1.300 0.746